Computed geometry and vibrations (gas phase, Å, at the energy minimum)

**CN(c1ccccc1)c1ccc(/C=N/O)cn1, C13H13N3O**

30
CN(c1ccccc1)c1ccc(/C=N/O)cn1
O -3.5556 1.8419 -5.0181
N -1.9296 -0.8084 0.0159
C 1.8217 0.1229 2.7070
H -3.1628 2.5100 -5.5837
C 3.1965 0.2549 2.8611
H -3.5531 -0.9341 -1.2346
C -2.6077 -0.4281 -1.0731
C 2.1615 -0.8340 0.5224
C -0.7623 -0.2122 0.2606
C -0.7353 -1.5867 2.2661
C -0.9499 1.1599 -1.6980
C -2.9910 0.8478 -3.1386
H 4.1968 -1.0030 -0.1192
C 4.0570 -0.1418 1.8429
H -0.5830 1.9303 -2.3612
H -3.9371 0.3287 -3.2761
H 1.1456 0.4475 3.4861
N -2.6074 1.7175 -3.9927
H 1.7526 -1.2664 -0.3805
N -0.1080 -0.5859 1.4130
C 1.2972 -0.4223 1.5365
H -0.1786 -1.6342 3.1974
H 5.1253 -0.0307 1.9602
C -2.1771 0.5316 -1.9742
H 0.6948 1.2804 -0.3394
H -1.7656 -1.3086 2.4642
H -0.7342 -2.5716 1.7940
C 3.5348 -0.6835 0.6731
H 3.5943 0.6803 3.7715
C -0.2396 0.7979 -0.5823

Frequencies (harmonic, cm-1): 34, 40, 56, 74, 123, 128, 140, 164, 210, 236, 271, 326, 369, 386, 398, 416, 420, 452, 454, 501, 545, 581, 624, 645, 651, 711, 745, 772, 784, 847, 855, 877, 904, 932, 941, 972, 984, 988, 1004, 1005, 1019, 1035, 1046, 1093, 1108, 1146, 1150, 1167, 1173, 1192, 1252, 1288, 1292, 1303, 1322, 1343, 1355, 1395, 1420, 1451, 1463, 1487, 1489, 1513, 1536, 1550, 1594, 1632, 1645, 1659, 1679, 3030, 3118, 3118, 3155, 3162, 3181, 3186, 3194, 3200, 3201, 3211, 3217, 3846
Zero-point energy: 6.520 eV
Entropy at 298.15 K (vibrations below 60 cm^-1 counted as 60): 516.7 J/(mol K)
Rotational constants (GHz): 1.183, 0.207, 0.185

**CN(c1ccccc1)c1ccc(/C=N\O)cn1, C13H13N3O**

30
CN(c1ccccc1)c1ccc(/C=N\O)cn1
N 1.4474 -1.0857 -1.2204
C -3.6546 1.9413 -0.6716
C -2.7764 0.9750 -1.1470
C 0.4123 -0.5202 -0.5901
H 0.1157 2.1990 0.1196
H -0.1399 -0.9533 -3.1595
H 3.1682 -2.1754 -1.0278
O 2.6920 -2.4349 3.6438
H -0.5971 -0.1483 1.2910
C -0.9423 2.1274 -0.0927
H -1.4510 3.9017 0.9916
C -1.4153 1.0639 -0.8607
H 4.1579 -2.9704 0.8488
C 2.3475 -1.7282 -0.4772
H -3.1390 0.1428 -1.7350
H -3.8685 3.7422 0.4789
C -3.1839 2.9946 0.1052
H 0.5043 0.6875 -3.1342
C 3.3999 -2.5953 1.5272
C -1.8264 3.0819 0.3955
C 2.3074 -1.8542 0.9092
H 1.0998 -1.3278 2.6238
C 1.2070 -1.2570 1.5554
N 3.6590 -2.9079 2.7433
C 0.2609 -0.5934 0.8112
H 3.0334 -2.7527 4.4819
H -1.2458 0.4320 -3.2967
H -4.7085 1.8636 -0.8975
N -0.5268 0.0898 -1.3859
C -0.3374 0.0621 -2.8304

Frequencies (harmonic, cm-1): 33, 37, 42, 73, 101, 130, 161, 169, 241, 260, 264, 329, 353, 398, 416, 421, 430, 455, 517, 550, 578, 600, 625, 648, 687, 712, 771, 776, 784, 844, 854, 855, 908, 913, 932, 936, 964, 988, 1003, 1005, 1019, 1034, 1046, 1094, 1110, 1146, 1153, 1172, 1178, 1193, 1235, 1295, 1306, 1320, 1346, 1353, 1362, 1384, 1406, 1434, 1463, 1487, 1489, 1512, 1534, 1546, 1592, 1632, 1641, 1656, 1694, 3033, 3118, 3150, 3161, 3162, 3182, 3186, 3194, 3201, 3210, 3212, 3260, 3845
Zero-point energy: 6.541 eV
Entropy at 298.15 K (vibrations below 60 cm^-1 counted as 60): 512.8 J/(mol K)
Rotational constants (GHz): 1.068, 0.230, 0.200

**C=CC/C=C\C=C/C, C8H12**

20
C=CC/C=C\C=C/C
H 0.1288 2.7285 0.4705
H 1.4456 -2.6531 -1.7666
C -0.1238 3.1253 2.5086
H 1.3745 -1.4092 -0.1234
C -0.3904 -1.5969 -2.2034
C -0.4649 -0.8152 -1.1134
C 0.4095 -0.0283 1.0838
H -1.1878 -1.5087 -2.9322
H 0.2498 4.1371 2.4475
H 1.1575 -2.3396 -3.4764
C -0.2001 2.3468 1.4309
H -0.4377 2.7675 3.4807
C -0.6911 0.9275 1.4435
H 0.2430 -3.5859 -2.6521
H -1.3167 -0.1515 -1.0412
H -1.5299 0.8230 0.7557
C 0.6761 -2.5922 -2.5307
H -1.0623 0.6912 2.4432
C 0.5009 -0.7778 -0.0275
H 1.2189 -0.0885 1.8026

Frequencies (harmonic, cm-1): 25, 51, 80, 107, 185, 224, 254, 357, 422, 498, 518, 635, 652, 722, 805, 905, 925, 934, 960, 977, 984, 1010, 1021, 1058, 1059, 1121, 1175, 1247, 1269, 1297, 1308, 1324, 1385, 1425, 1456, 1475, 1488, 1491, 1498, 1651, 1690, 1707, 3038, 3041, 3092, 3093, 3137, 3141, 3151, 3153, 3155, 3177, 3185, 3236
Zero-point energy: 4.772 eV
Entropy at 298.15 K (vibrations below 60 cm^-1 counted as 60): 405.0 J/(mol K)
Rotational constants (GHz): 7.727, 0.699, 0.677